Bonds broken and formed (calculated, isolated molecules, 298.15 K, bond dissociation enthalpies in kJ/mol, machine-learned potential, ±2 kJ/mol)

C#Cc1cc(S)[nH]n1 + chloromethane, CCl → methane, C + C#Cc1n[nH]c(S)c1Cl: ΔH -5.8 kJ/mol
  broken: H-C in C#Cc1cc(S)[nH]n1 509.9, C-Cl in chloromethane, CCl 349.7
  formed: H-C in methane, C 438.0, C-Cl in C#Cc1n[nH]c(S)c1Cl 427.4